Conformers of C=C[C@H](N/C=C\CCO)C(=C)C, calculated (isolated molecules, atoms numbered as in the SMILES, hydrogens last, ±0.4 kJ/mol)

| conformer | shape | relative energy (kJ/mol) |
| --- | --- | --- |
| 1 | C1-C2-C3-N4 -5°; C2-C3-N4-C5 176°; C3-N4-C5-C6 147°; C5-C6-C7-C8 84°; C6-C7-C8-O9 -64° | 0.00 |
| 2 | C1-C2-C3-N4 11°; C2-C3-N4-C5 177°; C3-N4-C5-C6 -146°; C5-C6-C7-C8 -85°; C6-C7-C8-O9 63° | 0.77 |
| 3 | C1-C2-C3-N4 3°; C2-C3-N4-C5 75°; C3-N4-C5-C6 -149°; C5-C6-C7-C8 -84°; C6-C7-C8-O9 64° | 4.29 |
| 4 | C1-C2-C3-N4 -114°; C2-C3-N4-C5 -65°; C3-N4-C5-C6 159°; C5-C6-C7-C8 -87°; C6-C7-C8-O9 60° | 4.84 |
| 5 | C1-C2-C3-N4 -129°; C2-C3-N4-C5 62°; C3-N4-C5-C6 163°; C5-C6-C7-C8 -84°; C6-C7-C8-O9 70°; hydrogen bond N4-H···O9 2.09 Å | 9.94 |